Computed electron affinities of radicals (gas phase, 298.15 K, machine-learned potential, ±0.5 kcal/mol)

{"radical": "O=Cc1cc([S])n[nH]1", "anion": "O=Cc1cc([S-])n[nH]1", "electron_affinity_kcal_per_mol": 59.8}
{"radical": "O=CC1=CC(S)=N[N]1", "anion": "O=Cc1cc(S)n[n-]1", "electron_affinity_kcal_per_mol": 80.5}
{"radical": "CC(C)C1C=CCCC1C[O]", "anion": "CC(C)C1C=CCCC1C[O-]", "electron_affinity_kcal_per_mol": 47.0}